Bond strengths, calculated (gas phase, 298.15 K, ±0.02 eV):

**CCCNC(=O)C(C)C(F)(F)F**

bond,radicals formed,bond dissociation enthalpy (eV)
C-C,[CH3] (methyl radical) + [CH2]CNC(=O)C(C)C(F)(F)F,3.921
C-C,[CH2]C (ethyl radical) + [CH2]NC(=O)C(C)C(F)(F)F,3.603
C-N,[CH2]CC + CC(C([NH])=O)C(F)(F)F,4.227
C-N,CCC[NH] + CC([C]=O)C(F)(F)F,4.242
C-C,CCCN[C]=O + C[CH]C(F)(F)F,3.704
C-C,CCCNC(=O)[CH]C(F)(F)F + [CH3] (methyl radical),3.870
C-C,C[CH]C(=O)NCCC + F[C](F)F,3.980
C-F,CCCNC(=O)C(C)[C](F)F + [F] (fluorine atom),5.466
C-H,[CH2]CCNC(=O)C(C)C(F)(F)F + [H] (hydrogen atom),4.403
C-H,C[CH]CNC(=O)C(C)C(F)(F)F + [H] (hydrogen atom),4.288
C-H,CC[CH]NC(=O)C(C)C(F)(F)F + [H] (hydrogen atom),4.067
N-H,CCC[N]C(=O)C(C)C(F)(F)F + [H] (hydrogen atom),4.723
C-H,CCCNC(=O)[C](C)C(F)(F)F + [H] (hydrogen atom),4.131
C-H,[CH2]C(C(=O)NCCC)C(F)(F)F + [H] (hydrogen atom),4.445

**CSC1CCCCC1C(C)C**

bond,radicals formed,bond dissociation enthalpy (eV)
C-S,[CH3] (methyl radical) + CC(C)C1CCCCC1[S],3.161
C-S,C[S] + CC(C)C1[CH]CCCC1,3.111
C-C,CSC1[CH]CCCC1 + C[CH]C (isopropyl radical),3.671
C-C,C[CH]C1CCCCC1SC + [CH3] (methyl radical),3.762
C-H,[CH2]SC1CCCCC1C(C)C + [H] (hydrogen atom),4.035
C-H,CS[C]1CCCCC1C(C)C + [H] (hydrogen atom),4.019
C-H,CSC1[CH]CCCC1C(C)C + [H] (hydrogen atom),4.232
C-H,CSC1C[CH]CCC1C(C)C + [H] (hydrogen atom),4.293
C-H,CSC1CC[CH]CC1C(C)C + [H] (hydrogen atom),4.283
C-H,CSC1CCC[CH]C1C(C)C + [H] (hydrogen atom),4.264
C-H,CSC1CCCC[C]1C(C)C + [H] (hydrogen atom),4.130
C-H,CSC1CCCCC1[C](C)C + [H] (hydrogen atom),4.134
C-H,[CH2]C(C)C1CCCCC1SC + [H] (hydrogen atom),4.375

**CP(C)c1c(N(N)CO)cc(F)c2nncnc12**

bond,radicals formed,bond dissociation enthalpy (eV)
C-P,[CH3] (methyl radical) + C[P]c1c(N(N)CO)cc(F)c2nncnc12,3.189
C-P,C[P]C + NN(CO)c1[c]c2ncnnc2c(F)c1,3.693
C-N,CP(C)c1[c]cc(F)c2nncnc12 + N[N]CO,3.605
N-N,CP(C)c1c([N]CO)cc(F)c2nncnc12 + [NH2] (amino radical),2.506
C-N,CP(C)c1c([N]N)cc(F)c2nncnc12 + [CH2]O,2.846
C-O,[CH2]N(N)c1cc(F)c2nncnc2c1P(C)C + [OH] (hydroxyl radical),4.010
C-F,CP(C)c1c(N(N)CO)c[c]c2nncnc12 + [F] (fluorine atom),5.411
C-H,[CH2]P(C)c1c(N(N)CO)cc(F)c2nncnc12 + [H] (hydrogen atom),4.235
N-H,CP(C)c1c(N([NH])CO)cc(F)c2nncnc12 + [H] (hydrogen atom),3.534
C-H,CP(C)c1c(N(N)[CH]O)cc(F)c2nncnc12 + [H] (hydrogen atom),4.114
O-H,CP(C)c1c(N(N)C[O])cc(F)c2nncnc12 + [H] (hydrogen atom),4.726
C-H,CP(C)c1c(N(N)CO)[c]c(F)c2nncnc12 + [H] (hydrogen atom),4.999
C-H,CP(C)c1c(N(N)CO)cc(F)c2nn[c]nc12 + [H] (hydrogen atom),4.745

**COC(O)Cc1ccc(F)cc1**

bond,radicals formed,bond dissociation enthalpy (eV)
C-O,[CH3] (methyl radical) + [O]C(O)Cc1ccc(F)cc1,3.665
C-O,C[O] (methoxy radical) + O[CH]Cc1ccc(F)cc1,3.956
C-O,CO[CH]Cc1ccc(F)cc1 + [OH] (hydroxyl radical),4.343
C-C,CO[CH]O + [CH2]c1ccc(F)cc1,3.396
C-C,[CH2]C(O)OC + Fc1cc[c]cc1,4.586
C-F,COC(O)Cc1cc[c]cc1 + [F] (fluorine atom),5.489
C-H,[CH2]OC(O)Cc1ccc(F)cc1 + [H] (hydrogen atom),4.221
C-H,CO[C](O)Cc1ccc(F)cc1 + [H] (hydrogen atom),4.247
O-H,COC([O])Cc1ccc(F)cc1 + [H] (hydrogen atom),4.637
C-H,COC(O)[CH]c1ccc(F)cc1 + [H] (hydrogen atom),3.924
C-H,COC(O)Cc1[c]cc(F)cc1 + [H] (hydrogen atom),4.928
C-H,COC(O)Cc1c[c]c(F)cc1 + [H] (hydrogen atom),4.987

**CC(=O)NC1CCC(OC(F)(F)F)CC1**

bond,radicals formed,bond dissociation enthalpy (eV)
C-C,[CH3] (methyl radical) + O=[C]NC1CCC(OC(F)(F)F)CC1,3.835
C-N,C[C]=O (acetyl radical) + [NH]C1CCC(OC(F)(F)F)CC1,4.211
C-N,CC([NH])=O + FC(F)(F)OC1CC[CH]CC1,4.185
C-O,CC(=O)NC1CC[CH]CC1 + [O]C(F)(F)F,4.375
C-O,CC(=O)NC1CCC([O])CC1 + F[C](F)F,4.595
C-F,CC(=O)NC1CCC(O[C](F)F)CC1 + [F] (fluorine atom),5.539
C-H,[CH2]C(=O)NC1CCC(OC(F)(F)F)CC1 + [H] (hydrogen atom),4.269
N-H,CC(=O)[N]C1CCC(OC(F)(F)F)CC1 + [H] (hydrogen atom),4.662
C-H,CC(=O)N[C]1CCC(OC(F)(F)F)CC1 + [H] (hydrogen atom),4.142
C-H,CC(=O)NC1[CH]CC(OC(F)(F)F)CC1 + [H] (hydrogen atom),4.327
C-H,CC(=O)NC1C[CH]C(OC(F)(F)F)CC1 + [H] (hydrogen atom),4.343
C-H,CC(=O)NC1CC[C](OC(F)(F)F)CC1 + [H] (hydrogen atom),4.304